Calculated positions (Å), relaxed positions (Å), forces (kcal/mol/Å, ±0.2) and work on the way back, half of force times distance (kcal/mol), a distorted molecule. Atoms in the order of the SMILES, hydrogens last

C=C[C@@H](O/C=C/[S@](C)=O)c1ccc([N+](=O)[O-])cc1:

31
positions, relaxed positions, forces, work
C 0.077 1.630 3.863 0.077 1.630 3.863 -1.7 3.3 4.1 0.0
C -0.676 1.235 2.841 -0.676 1.235 2.841 37.4 50.4 12.3 0.0
C -0.235 0.201 1.851 -0.235 0.201 1.851 52.0 101.4 13.4 0.0
O -1.329 -0.465 2.037 -1.241 -0.809 1.842 -46.1 -211.3 -75.7 41.7
C -0.947 -1.955 1.191 -0.947 -1.955 1.191 -27.5 36.5 25.1 0.0
C 0.176 -2.262 0.538 0.176 -2.262 0.538 -12.6 26.3 16.8 0.0
S 0.283 -3.880 -0.176 0.283 -3.880 -0.176 -6.4 -9.0 -0.8 0.0
C 0.389 -3.327 -1.884 0.389 -3.327 -1.884 0.7 3.0 1.1 0.0
O -1.045 -4.517 -0.020 -1.045 -4.517 -0.020 4.3 0.6 -0.5 0.0
C -0.052 0.819 0.481 -0.052 0.819 0.481 2.0 -0.9 -2.8 0.0
C 1.183 1.366 0.136 1.183 1.366 0.136 -0.4 0.4 -2.7 0.0
C 1.369 1.969 -1.101 1.369 1.969 -1.101 1.5 -0.5 1.8 0.0
C 0.298 2.013 -1.978 0.298 2.013 -1.978 -0.6 0.7 -1.4 0.0
N 0.486 2.638 -3.293 0.486 2.638 -3.293 0.0 -0.6 1.5 0.0
O 1.594 3.082 -3.555 1.594 3.082 -3.555 0.5 0.3 -0.4 0.0
O -0.475 2.674 -4.045 -0.475 2.674 -4.045 -0.6 0.2 -0.9 0.0
C -0.944 1.486 -1.660 -0.944 1.486 -1.660 -0.1 0.0 -0.5 0.0
C -1.113 0.887 -0.420 -1.113 0.887 -0.420 0.5 -0.6 0.5 0.0
H 1.049 1.192 4.048 1.049 1.192 4.048 0.9 1.1 -0.7 0.0
H -0.258 2.401 4.541 -0.258 2.401 4.541 -1.1 -2.2 2.9 0.0
H -1.651 1.673 2.659 -1.651 1.673 2.659 1.8 -1.1 -1.8 0.0
H 0.712 -0.237 2.181 0.712 -0.237 2.181 -1.2 -6.6 1.7 0.0
H -1.757 -2.671 1.240 -1.757 -2.671 1.240 -4.9 7.9 6.0 0.0
H 1.042 -1.627 0.430 1.042 -1.627 0.430 1.5 0.8 -0.6 0.0
H 0.463 -4.218 -2.504 0.463 -4.218 -2.504 -0.1 -0.5 1.1 0.0
H -0.514 -2.768 -2.114 -0.514 -2.768 -2.114 -0.2 -0.1 -0.3 0.0
H 1.277 -2.709 -2.008 1.277 -2.709 -2.008 0.0 0.0 -0.3 0.0
H 2.005 1.320 0.838 2.005 1.320 0.838 0.5 0.1 0.6 0.0
H 2.318 2.393 -1.392 2.318 2.393 -1.392 -0.4 0.0 0.0 0.0
H -1.748 1.545 -2.376 -1.748 1.545 -2.376 0.1 0.2 -0.1 0.0
H -2.067 0.455 -0.154 -2.067 0.455 -0.154 0.0 0.1 0.8 0.0

Sum of the work: 41.7 kcal/mol. Energy above the relaxed shape: 54.5 kcal/mol